Computed bonds broken and formed (gas phase, 298.15 K, bond dissociation enthalpies in kJ/mol, machine-learned potential, ±2 kJ/mol)

COC(=O)c1cncc(O)c1 + ClCl (chlorine) → Cl (hydrogen chloride) + COC(=O)c1cnc(Cl)c(O)c1: ΔH -137 kJ/mol
  broken: H-C in COC(=O)c1cncc(O)c1 445, Cl-Cl in ClCl (chlorine) 242
  formed: H-Cl in Cl (hydrogen chloride) 431, C-Cl in COC(=O)c1cnc(Cl)c(O)c1 393